Reaction enthalpies from bond strengths, calculated (isolated molecules, 298.15 K, bond dissociation enthalpies in kJ/mol, ±2 kJ/mol):

O=C(O)C1C2CCCC21 + ClCl -> ClC1C2CCCC12 + O=C(O)Cl; broken C-C in O=C(O)C1C2CCCC21 432, Cl-Cl in ClCl 242; formed C-Cl in ClC1C2CCCC12 378, C-Cl in O=C(O)Cl 352; ΔH 674 - 730 = -56 kJ/mol

OCC1C2CCCC12 + C -> CCO + C1CC2CC2C1; broken C-C in OCC1C2CCCC12 396, C-H in C 438; formed C-C in CCO 364, C-H in C1CC2CC2C1 449; ΔH 834 - 813 = 21 kJ/mol

O=S1(=O)C=CCC1 + ClCl -> Cl + O=S1(=O)C=CC(Cl)C1; broken H-C in O=S1(=O)C=CCC1 358, Cl-Cl in ClCl 242; formed H-Cl in Cl 431, C-Cl in O=S1(=O)C=CC(Cl)C1 281; ΔH 600 - 712 = -112 kJ/mol